Effects of one substituent (calculated, isolated molecules, 298.15 K, from a machine-learned potential, ±2 kJ/mol)

Bond dissociation enthalpy

substituent: molecule | product | bond dissociation enthalpy (kJ/mol)
- formyl: CC(C)(CC=O)Cc1ccccc1 | [CH2]C(C)(CC=O)Cc1ccccc1 + [H] | 427.6
- carboxy: CC(C)(CC(=O)O)Cc1ccccc1 | [CH2]C(C)(CC(=O)O)Cc1ccccc1 + [H] | 428.1
- ethynyl: C#CCC(C)(C)Cc1ccccc1 | C#CCC([CH2])(C)Cc1ccccc1 + [H] | 428.6
- cyclopropyl: CC(C)(Cc1ccccc1)CC1CC1 | [CH2]C(C)(Cc1ccccc1)CC1CC1 + [H] | 428.1
- benzyl: CC(C)(CCc1ccccc1)Cc1ccccc1 | [CH2]C(C)(CCc1ccccc1)Cc1ccccc1 + [H] | 427.4
- vinyl: C=CCC(C)(C)Cc1ccccc1 | [CH2]C(C)(CC=C)Cc1ccccc1 + [H] | 428.3
- hydroxymethyl: CC(C)(CCO)Cc1ccccc1 | [CH2]C(C)(CCO)Cc1ccccc1 + [H] | 425.6
- phenyl: CC(C)(Cc1ccccc1)Cc1ccccc1 | [CH2]C(C)(Cc1ccccc1)Cc1ccccc1 + [H] | 428.3
- acetyl: CC(=O)CC(C)(C)Cc1ccccc1 | [CH2]C(C)(CC(C)=O)Cc1ccccc1 + [H] | 426.9
- bromo: CC(C)(CBr)Cc1ccccc1 | [CH2]C(C)(CBr)Cc1ccccc1 + [H] | 430.6
- H: CC(C)(C)Cc1ccccc1 | [CH2]C(C)(C)Cc1ccccc1 + [H] | 427.8
- methoxy: COCC(C)(C)Cc1ccccc1 | [CH2]C(C)(COC)Cc1ccccc1 + [H] | 427.9
- methyl: CCC(C)(C)Cc1ccccc1 | [CH2]C(C)(CC)Cc1ccccc1 + [H] | 426.1
- trifluoromethyl: CC(C)(Cc1ccccc1)CC(F)(F)F | [CH2]C(C)(Cc1ccccc1)CC(F)(F)F + [H] | 429.4
- carbamoyl: CC(C)(CC(N)=O)Cc1ccccc1 | [CH2]C(C)(CC(N)=O)Cc1ccccc1 + [H] | 428.3
- tert-butyl: CC(C)(C)CC(C)(C)Cc1ccccc1 | [CH2]C(C)(Cc1ccccc1)CC(C)(C)C + [H] | 420.9
- acetamido: CC(=O)NCC(C)(C)Cc1ccccc1 | [CH2]C(C)(CNC(C)=O)Cc1ccccc1 + [H] | 426.5
- aminomethyl: CC(C)(CCN)Cc1ccccc1 | [CH2]C(C)(CCN)Cc1ccccc1 + [H] | 427.7
- ethyl: CCCC(C)(C)Cc1ccccc1 | [CH2]C(C)(CCC)Cc1ccccc1 + [H] | 427.0
- methoxycarbonyl: COC(=O)CC(C)(C)Cc1ccccc1 | [CH2]C(C)(CC(=O)OC)Cc1ccccc1 + [H] | 429.1

- aminomethyl: CC(CN)OS(C)(=O)=O | [CH2]C(CN)OS(C)(=O)=O + [H] | 431.8
- ethyl: CCC(C)OS(C)(=O)=O | [CH2]C(CC)OS(C)(=O)=O + [H] | 434.9
- formyl: CC(C=O)OS(C)(=O)=O | [CH2]C(C=O)OS(C)(=O)=O + [H] | 432.3
- 4-aminophenyl: CC(OS(C)(=O)=O)c1ccc(N)cc1 | [CH2]C(OS(C)(=O)=O)c1ccc(N)cc1 + [H] | 431.1
- methylthio: CSC(C)OS(C)(=O)=O | [CH2]C(OS(C)(=O)=O)SC + [H] | 433.1
- tert-butyl: CC(OS(C)(=O)=O)C(C)(C)C | [CH2]C(OS(C)(=O)=O)C(C)(C)C + [H] | 427.0
- trimethylsilyl: CC(OS(C)(=O)=O)[Si](C)(C)C | [CH2]C(OS(C)(=O)=O)[Si](C)(C)C + [H] | 419.4
- bromo: CC(Br)OS(C)(=O)=O | [CH2]C(Br)OS(C)(=O)=O + [H] | 423.9
- cyanomethyl: CC(CC#N)OS(C)(=O)=O | [CH2]C(CC#N)OS(C)(=O)=O + [H] | 434.1
- phenoxy: CC(Oc1ccccc1)OS(C)(=O)=O | [CH2]C(Oc1ccccc1)OS(C)(=O)=O + [H] | 436.9
- ethynyl: C#CC(C)OS(C)(=O)=O | C#CC([CH2])OS(C)(=O)=O + [H] | 434.0
- methoxycarbonyl: COC(=O)C(C)OS(C)(=O)=O | [CH2]C(OS(C)(=O)=O)C(=O)OC + [H] | 433.3
- carboxy: CC(OS(C)(=O)=O)C(=O)O | [CH2]C(OS(C)(=O)=O)C(=O)O + [H] | 433.9
- allyl: C=CCC(C)OS(C)(=O)=O | [CH2]C(CC=C)OS(C)(=O)=O + [H] | 432.1
- dimethylamino: CC(OS(C)(=O)=O)N(C)C | [CH2]C(OS(C)(=O)=O)N(C)C + [H] | 429.0
- hydroxymethyl: CC(CO)OS(C)(=O)=O | [CH2]C(CO)OS(C)(=O)=O + [H] | 433.5
- silyl: CC([SiH3])OS(C)(=O)=O | [CH2]C([SiH3])OS(C)(=O)=O + [H] | 419.7
- isopropyl: CC(C)C(C)OS(C)(=O)=O | [CH2]C(OS(C)(=O)=O)C(C)C + [H] | 430.2
- isopropenyl: C=C(C)C(C)OS(C)(=O)=O | [CH2]C(OS(C)(=O)=O)C(=C)C + [H] | 431.4
- 4-pyridyl: CC(OS(C)(=O)=O)c1ccncc1 | [CH2]C(OS(C)(=O)=O)c1ccncc1 + [H] | 432.5

Proton affinity

substituent: molecule | product | proton affinity (kJ/mol)
- methoxy: COc1ccc(S)nn1 | COc1ccc(S)[nH+]n1 | 926.9
- H: Sc1cccnn1 | Sc1cccn[nH+]1 | 910.2
- phenyl: Sc1ccc(-c2ccccc2)nn1 | Sc1ccc(-c2ccccc2)n[nH+]1 | 932.4
- benzyl: Sc1ccc(Cc2ccccc2)nn1 | Sc1ccc(Cc2ccccc2)n[nH+]1 | 934.6
- methylsulfonyl: CS(=O)(=O)c1ccc(S)nn1 | CS(=O)(=O)c1ccc(S)[nH+]n1 | 876.1
- fluoro: Fc1ccc(S)nn1 | Fc1ccc(S)[nH+]n1 | 884.6
- nitro: O=[N+]([O-])c1ccc(S)nn1 | O=[N+]([O-])c1ccc(S)[nH+]n1 | 855.1
- acetamido: CC(=O)Nc1ccc(S)nn1 | CC(=O)Nc1ccc(S)[nH+]n1 | 924.3
- dimethylamino: CN(C)c1ccc(S)nn1 | CN(C)c1ccc(S)[nH+]n1 | 960.8
- formyl: O=Cc1ccc(S)nn1 | O=Cc1ccc(S)[nH+]n1 | 885.0
- trifluoromethyl: FC(F)(F)c1ccc(S)nn1 | FC(F)(F)c1ccc(S)[nH+]n1 | 874.6
- acetyl: CC(=O)c1ccc(S)nn1 | CC(=O)c1ccc(S)[nH+]n1 | 897.2
- tert-butyl: CC(C)(C)c1ccc(S)nn1 | CC(C)(C)c1ccc(S)[nH+]n1 | 936.0
- cyano: N#Cc1ccc(S)nn1 | N#Cc1ccc(S)[nH+]n1 | 860.7
- carboxy: O=C(O)c1ccc(S)nn1 | O=C(O)c1ccc(S)[nH+]n1 | 880.8
- amino: Nc1ccc(S)nn1 | Nc1ccc(S)[nH+]n1 | 941.1
- vinyl: C=Cc1ccc(S)nn1 | C=Cc1ccc(S)[nH+]n1 | 924.3
- bromo: Sc1ccc(Br)nn1 | Sc1ccc(Br)n[nH+]1 | 894.0
- carbamoyl: NC(=O)c1ccc(S)nn1 | NC(=O)c1ccc(S)[nH+]n1 | 893.3
- hydroxymethyl: OCc1ccc(S)nn1 | OCc1ccc(S)[nH+]n1 | 920.2